Computed reaction enthalpies from bond strengths (isolated molecules, 298.15 K, bond dissociation enthalpies in kcal/mol, from a machine-learned potential, ±0.6 kcal/mol)

COCC=Cc1cccc(C(C)(C)C)c1 + hydrogen sulfide, S → COCC=CS + tert-butylbenzene, CC(C)(C)c1ccccc1
Broken: C-C in COCC=Cc1cccc(C(C)(C)C)c1 116.7, S-H in hydrogen sulfide, S 90.9
Formed: C-S in COCC=CS 87.0, C-H in tert-butylbenzene, CC(C)(C)c1ccccc1 112.3
ΔH = 207.6 - 199.3 = 8.3 kcal/mol

COCC=Cc1cccc(C(C)=O)c1 + methane, C → CCC=Cc1cccc(C(C)=O)c1 + methanol, CO
Broken: C-O in COCC=Cc1cccc(C(C)=O)c1 66.3, C-H in methane, C 104.7
Formed: C-C in CCC=Cc1cccc(C(C)=O)c1 70.9, O-H in methanol, CO 104.7
ΔH = 171.0 - 175.6 = -4.6 kcal/mol